# Conformers (calculated, isolated molecules, atoms numbered as in the SMILES, hydrogens last, ±0.1 kcal/mol)

## C=CC(=C)[C@@]1(B(O)O)SC[C@@H](C(F)F)[C@@H]1Cl

conformer,shape,ΔE (kcal/mol)
1,C1-C2-C3-C4 -176°; C2-C3-C5-B6 -60°; C3-C5-B6-O7 -40°; C5-B6-O7-H22 -180°; C5-B6-O8-H23 -10°,0.00
2,C1-C2-C3-C4 177°; C2-C3-C5-B6 49°; C3-C5-B6-O7 -135°; C5-B6-O7-H22 15°; C5-B6-O8-H23 176°,2.90
3,C1-C2-C3-C4 37°; C2-C3-C5-B6 42°; C3-C5-B6-O7 55°; C5-B6-O7-H22 179°; C5-B6-O8-H23 14°,3.79
4,C1-C2-C3-C4 41°; C2-C3-C5-B6 -165°; C3-C5-B6-O7 36°; C5-B6-O7-H22 170°; C5-B6-O8-H23 -175°,4.85
5,C1-C2-C3-C4 32°; C2-C3-C5-B6 43°; C3-C5-B6-O7 33°; C5-B6-O7-H22 173°; C5-B6-O8-H23 -175°,8.67

## C=CC(=C)[C@@]1(B(O)O)SC[C@H](C(F)F)[C@@H]1Cl

conformer,shape,ΔE (kcal/mol)
1,C1-C2-C3-C4 -45°; C2-C3-C5-B6 74°; C3-C5-B6-O7 131°; C5-B6-O7-H22 6°; C5-B6-O8-H23 -178°,0.00
2,C1-C2-C3-C4 -173°; C2-C3-C5-B6 -61°; C3-C5-B6-O7 -45°; C5-B6-O7-H22 7°; C5-B6-O8-H23 4°,1.36
3,C1-C2-C3-C4 33°; C2-C3-C5-B6 53°; C3-C5-B6-O7 127°; C5-B6-O7-H22 7°; C5-B6-O8-H23 -178°,2.11
4,C1-C2-C3-C4 177°; C2-C3-C5-B6 63°; C3-C5-B6-O7 -114°; C5-B6-O7-H22 -180°; C5-B6-O8-H23 179°,6.08
5,C1-C2-C3-C4 -39°; C2-C3-C5-B6 -62°; C3-C5-B6-O7 105°; C5-B6-O7-H22 -176°; C5-B6-O8-H23 179°,6.55

## C=CC(=C)[C@@]1(C(C)=O)C[C@@H](CO)S[C@@]2(C#N)S[C@H]3CCCC[C@]321

conformer,shape,ΔE (kcal/mol)
1,C1-C2-C3-C4 -33°; C2-C3-C5-C6 60°; C3-C5-C6-C7 93°; C9-C10-C11-O12 -63°; C10-C11-O12-H37 -175°; C3 on C5 equatorial; C6 on C5 axial; C11 on C10 equatorial; C15 on C14 axial; S17 on C14 equatorial; C22 on C23 axial; C18 on C23 equatorial; S17 on C18 axial; C5 on C23 axial; C14 on C23 axial,0.00
2,C1-C2-C3-C4 -40°; C2-C3-C5-C6 71°; C3-C5-C6-C7 94°; C9-C10-C11-O12 59°; C10-C11-O12-H37 64°,3.59
3,C1-C2-C3-C4 -40°; C2-C3-C5-C6 72°; C3-C5-C6-C7 94°; C9-C10-C11-O12 -62°; C10-C11-O12-H37 -77°,4.16
4,C1-C2-C3-C4 -39°; C2-C3-C5-C6 70°; C3-C5-C6-C7 95°; C9-C10-C11-O12 59°; C10-C11-O12-H37 172°,4.48
5,C1-C2-C3-C4 -40°; C2-C3-C5-C6 71°; C3-C5-C6-C7 96°; C9-C10-C11-O12 -65°; C10-C11-O12-H37 87°,4.86

## C=CC(=C)[C@@]1(C(C)=O)C[C@@H](CO)S[C@]2(C#N)S[C@H]3CCCC[C@]321

conformer,shape,ΔE (kcal/mol)
1,C1-C2-C3-C4 -179°; C2-C3-C5-C6 47°; C3-C5-C6-C7 54°; C9-C10-C11-O12 -176°; C10-C11-O12-H37 -68°,0.00
2,C1-C2-C3-C4 -180°; C2-C3-C5-C6 46°; C3-C5-C6-C7 52°; C9-C10-C11-O12 51°; C10-C11-O12-H37 64°,0.34
3,C1-C2-C3-C4 36°; C2-C3-C5-C6 41°; C3-C5-C6-C7 78°; C9-C10-C11-O12 -59°; C10-C11-O12-H37 -79°,0.83
4,C1-C2-C3-C4 -28°; C2-C3-C5-C6 46°; C3-C5-C6-C7 67°; C9-C10-C11-O12 -59°; C10-C11-O12-H37 175°,1.16
5,C1-C2-C3-C4 -37°; C2-C3-C5-C6 63°; C3-C5-C6-C7 82°; C9-C10-C11-O12 -59°; C10-C11-O12-H37 -79°,2.83